Bond lengths and angles of CC[C@@H]1CCC[C@@H](C2CC2)O1 (computed, gas phase, atoms numbered as in the SMILES, hydrogens last)

bond: length (Å)
C1-C2: 1.521
C2-C3: 1.515
C3-C4: 1.520
C4-C5: 1.524
C5-C6: 1.525
C6-C7: 1.526
C7-C8: 1.508
C8-C9: 1.504
C9-C10: 1.504
C7-O11: 1.426
O11-C3: 1.423
C10-C8: 1.498

angle: value (degrees)
C1-C2-C3: 112.7
C2-C3-C4: 113.0
C2-C3-O11: 106.9
C4-C3-O11: 110.4
C3-C4-C5: 110.4
C4-C5-C6: 109.7
C5-C6-C7: 111.2
C6-C7-C8: 113.0
C6-C7-O11: 110.5
C8-C7-O11: 112.6
C7-C8-C9: 117.6
C7-C8-C10: 117.8
C9-C8-C10: 60.1
C8-C9-C10: 59.8